Calculated reaction thermochemistry (isolated molecules, 298.15 K, ±3 kJ/mol)

| reaction | ΔH (kJ/mol) | ΔG (kJ/mol) |
| --- | --- | --- |
| CC(=O)OCCC(C)N + O = CC(=O)O + CC(N)CCO | 13 | 7 |
| CC(=O)OCCC(C)N + ClCl = CC(N)CCOC(=O)CCl + Cl | -92 | -90 |
| CC(=O)OCCC(C)N + C = CC(C)N + CCOC(C)=O | 16 | 3 |
| CC(=O)OCCC(C)N + ClCl = CC(=O)OCC(Cl)C(C)N + Cl | -125 | -121 |